Vibrations of N/C=C/[C@H]1C[C@@H]1c1ccccc1, C11H13N (calculated, gas phase, harmonic)

Frequencies (harmonic, cm-1): 44, 50, 101, 134, 175, 196, 278, 345, 352, 401, 411, 424, 519, 558, 610, 628, 666, 709, 759, 776, 812, 818, 853, 907, 932, 954, 971, 982, 985, 1001, 1018, 1051, 1053, 1062, 1097, 1112, 1138, 1144, 1172, 1203, 1220, 1231, 1246, 1316, 1332, 1351, 1362, 1371, 1442, 1480, 1506, 1538, 1630, 1654, 1655, 1735, 3126, 3133, 3137, 3168, 3171, 3172, 3178, 3185, 3193, 3207, 3232, 3558, 3663
Zero-point energy: 5.802 eV
Entropy at 298.15 K (vibrations below 60 cm^-1 counted as 60): 435.2 J/(mol K)
Rotational constants (GHz): 2.240, 0.435, 0.396